# Bond strengths, computed (isolated molecules, 298.15 K, some bonds left out, ±1.8 kJ/mol)

## C=CC1CC(O)CO1

bond: radicals formed | bond dissociation enthalpy (kJ/mol)
- C-H: C=C[C]1CC(O)CO1 + [H] | 333
- C-H: C=CC1CC(O)[CH]O1 + [H] | 390
- C-O: C=CC1C[CH]CO1 + [OH] | 396
- C-C: [CH]=C + OC1C[CH]OC1 | 401
- C-H: C=CC1C[C](O)CO1 + [H] | 404
- C-H: C=CC1[CH]C(O)CO1 + [H] | 417
- O-H: C=CC1CC([O])CO1 + [H] | 444
- C-H: C=[C]C1CC(O)CO1 + [H] | 456
- C-H: [CH]=CC1CC(O)CO1 + [H] | 468

## NCCC(Cl)Cl

- C-Cl: NCC[CH]Cl + [Cl] | 336
- C-C: [CH2]N + [CH2]C(Cl)Cl | 353
- C-N: [NH2] + [CH2]CC(Cl)Cl | 363
- C-C: [CH2]CN + Cl[CH]Cl | 373
- C-H: N[CH]CC(Cl)Cl + [H] | 385
- C-H: NCC[C](Cl)Cl + [H] | 401
- N-H: [NH]CCC(Cl)Cl + [H] | 417
- C-H: NC[CH]C(Cl)Cl + [H] | 418

## [SiH3]C1=NNCC1

- C-H: [SiH3]C1=NNC[CH]1 + [H] | 342
- N-H: [SiH3]C1=N[N]CC1 + [H] | 365
- C-H: [SiH3]C1=NN[CH]C1 + [H] | 374
- Si-H: [SiH2]C1=NNCC1 + [H] | 376
- C-Si: [SiH3] + [C]1=NNCC1 | 413

## NCc1ccc(N)cn1

- C-N: [NH2] + [CH2]c1ccc(N)cn1 | 306
- C-H: N[CH]c1ccc(N)cn1 + [H] | 322
- N-H: [NH]c1ccc(CN)nc1 + [H] | 376
- C-C: [CH2]N + Nc1cc[c]nc1 | 386
- N-H: [NH]Cc1ccc(N)cn1 + [H] | 415
- C-N: NCc1cc[c]cn1 + [NH2] | 433
- C-H: NCc1ccc(N)[c]n1 + [H] | 441
- C-H: NCc1c[c]c(N)cn1 + [H] | 467
- C-H: NCc1[c]cc(N)cn1 + [H] | 469

## SC1CCCC1Br

- C-S: [SH] + BrC1[CH]CCC1 | 288
- C-Br: SC1[CH]CCC1 + [Br] | 288
- S-H: [S]C1CCCC1Br + [H] | 366
- C-H: S[C]1CCCC1Br + [H] | 368
- C-H: SC1CC[CH]C1Br + [H] | 393
- C-H: SC1CCC[C]1Br + [H] | 397
- C-H: SC1[CH]CCC1Br + [H] | 401
- C-H: SC1C[CH]CC1Br + [H] | 406

## CC(=O)NCC(O)C#N

- C-C: [CH2]NC(C)=O + N#C[CH]O | 315
- C-H: CC(=O)NC[C](O)C#N + [H] | 355
- C-O: CC(=O)NC[CH]C#N + [OH] | 373
- C-C: [CH3] + N#CC(O)CN[C]=O | 386
- C-H: CC(=O)N[CH]C(O)C#N + [H] | 402
- C-N: C[C]=O + N#CC(O)C[NH] | 412
- C-H: [CH2]C(=O)NCC(O)C#N + [H] | 413
- C-N: CC([NH])=O + [CH2]C(O)C#N | 421
- O-H: CC(=O)NCC([O])C#N + [H] | 458
- N-H: CC(=O)[N]CC(O)C#N + [H] | 462
- C-C: CC(=O)NC[CH]O + [C]#N | 469

## NC(O)C=CC=O

- C-N: [NH2] + O=CC=C[CH]O | 252
- C-O: N[CH]C=CC=O + [OH] | 305
- C-H: NC(O)C=C[C]=O + [H] | 381
- C-C: [CH]=CC(N)O + [CH]=O | 409
- C-C: N[CH]O + [CH]=CC=O | 410
- N-H: [NH]C(O)C=CC=O + [H] | 430
- O-H: NC([O])C=CC=O + [H] | 446
- C-H: NC(O)[C]=CC=O + [H] | 458
- C-H: NC(O)C=[C]C=O + [H] | 460

## CNC1CC(O)C1

- C-N: [CH3] + [NH]C1CC(O)C1 | 342
- C-N: C[NH] + OC1C[CH]C1 | 359
- C-H: CN[C]1CC(O)C1 + [H] | 390
- C-H: [CH2]NC1CC(O)C1 + [H] | 391
- N-H: C[N]C1CC(O)C1 + [H] | 395
- C-H: CNC1C[C](O)C1 + [H] | 404
- C-O: CNC1C[CH]C1 + [OH] | 410
- C-H: CNC1[CH]C(O)C1 + [H] | 430
- O-H: CNC1CC([O])C1 + [H] | 434